# Conformers, calculated (gas phase, atoms numbered as in the SMILES, hydrogens last, from a machine-learned potential, ±0.004 eV)

## CC(C)(CF)[C@H]1CC[C@H](CN[C@H]2CCCCNC2)C1

conformer	shape	relative energy (eV)
1	C1-C2-C4-F5 62°; C1-C2-C6-C7 59°; C8-C9-C10-N11 58°; C9-C10-N11-C12 57°; C10-N11-C12-C13 60°	0.000
2	C1-C2-C4-F5 59°; C1-C2-C6-C7 -179°; C8-C9-C10-N11 66°; C9-C10-N11-C12 81°; C10-N11-C12-C13 71°	0.029
3	C1-C2-C4-F5 62°; C1-C2-C6-C7 61°; C8-C9-C10-N11 -177°; C9-C10-N11-C12 -77°; C10-N11-C12-C13 162°	0.045
4	C1-C2-C4-F5 -61°; C1-C2-C6-C7 -177°; C8-C9-C10-N11 58°; C9-C10-N11-C12 66°; C10-N11-C12-C13 52°	0.048
5	C1-C2-C4-F5 55°; C1-C2-C6-C7 -59°; C8-C9-C10-N11 59°; C9-C10-N11-C12 -176°; C10-N11-C12-C13 164°	0.056

## CC(C)(CF)[C@H]1CC[C@@H](CN[C@@H]2CCCCNC2)C1

conformer	shape	relative energy (eV)
1	C1-C2-C4-F5 61°; C1-C2-C6-C7 -176°; C8-C9-C10-N11 59°; C9-C10-N11-C12 175°; C10-N11-C12-C13 -157°	0.000
2	C1-C2-C4-F5 -61°; C1-C2-C6-C7 -176°; C8-C9-C10-N11 56°; C9-C10-N11-C12 179°; C10-N11-C12-C13 -65°	0.029
3	C1-C2-C4-F5 -55°; C1-C2-C6-C7 63°; C8-C9-C10-N11 57°; C9-C10-N11-C12 -179°; C10-N11-C12-C13 -64°	0.035
4	C1-C2-C4-F5 -179°; C1-C2-C6-C7 -56°; C8-C9-C10-N11 -179°; C9-C10-N11-C12 180°; C10-N11-C12-C13 -169°	0.051
5	C1-C2-C4-F5 -58°; C1-C2-C6-C7 57°; C8-C9-C10-N11 -64°; C9-C10-N11-C12 170°; C10-N11-C12-C13 -171°	0.060